Torsional energies, computed (isolated molecules, the rest relaxed at each angle, atoms numbered as in the SMILES, hydrogens last, ±0.1 kcal/mol):

[C-]#[N+]Cc1ccc(OC)cc1:

| C6-C7-O8-C9 angle (degrees) | relative energy (kcal/mol) |
| --- | --- |
| 0 | 0.0 |
| 30 | 1.1 |
| 60 | 2.9 |
| 90 | 3.3 |
| 120 | 2.9 |
| 150 | 1.2 |
| 180 | 0.1 |
| 210 | 1.2 |
| 240 | 2.9 |
| 270 | 3.3 |
| 300 | 2.9 |
| 330 | 1.1 |

c1ccc(O[C@@H]2CCN2)cc1:

| C3-C4-O5-C6 angle (degrees) | relative energy (kcal/mol) |
| --- | --- |
| 0 | 0.0 |
| 30 | 0.4 |
| 60 | 1.9 |
| 90 | 2.4 |
| 120 | 2.4 |
| 150 | 1.3 |
| 180 | 0.0 |
| 210 | 0.5 |
| 240 | 2.0 |
| 270 | 2.4 |
| 300 | 2.4 |
| 330 | 1.2 |

C=C/C=N/C(=C)C:

| C1-C2-C3-N4 angle (degrees) | relative energy (kcal/mol) |
| --- | --- |
| 0 | 2.7 |
| 30 | 3.1 |
| 60 | 5.2 |
| 90 | 7.4 |
| 120 | 5.6 |
| 150 | 1.6 |
| 180 | 0.0 |
| 210 | 1.6 |
| 240 | 5.6 |
| 270 | 7.4 |
| 300 | 5.2 |
| 330 | 3.1 |

C=C(CF)[C@@H]1CO1:

| C1-C2-C5-C6 angle (degrees) | relative energy (kcal/mol) |
| --- | --- |
| 0 | 4.0 |
| 30 | 2.7 |
| 60 | 1.0 |
| 90 | 1.3 |
| 120 | 3.4 |
| 150 | 3.7 |
| 180 | 0.9 |
| 210 | 0.0 |
| 240 | 1.2 |
| 270 | 4.1 |
| 300 | 4.8 |
| 330 | 3.9 |

c1ccc(C2=NNCC2)cc1:

| C3-C4-C5-N6 angle (degrees) | relative energy (kcal/mol) |
| --- | --- |
| 0 | 0.0 |
| 30 | 0.9 |
| 60 | 3.4 |
| 90 | 5.2 |
| 120 | 3.5 |
| 150 | 0.9 |
| 180 | 0.0 |
| 210 | 0.9 |
| 240 | 3.5 |
| 270 | 5.2 |
| 300 | 3.4 |
| 330 | 0.9 |

O=C1OC[C@@H]1Oc1ccccc1:

| C5-O6-C7-C8 angle (degrees) | relative energy (kcal/mol) |
| --- | --- |
| 0 | 0.5 |
| 30 | 0.0 |
| 60 | 1.1 |
| 90 | 2.2 |
| 120 | 2.7 |
| 150 | 2.3 |
| 180 | 0.5 |
| 210 | 0.0 |
| 240 | 1.2 |
| 270 | 2.3 |
| 300 | 2.7 |
| 330 | 2.1 |